**Enthalpies of isomers (calculated, isolated molecules, 298.15 K)**

C11H12F2O (±0.2 kcal/mol):

isomer,enthalpy above the lowest of these (kcal/mol)
Cc1ccc(/C=C/OCC(F)F)cc1,0.0
Cc1ccc(/C=C\OCC(F)F)cc1,0.5

C13H16O2 (±0.2 kcal/mol):

isomer,enthalpy above the lowest of these (kcal/mol)
C(=C/Oc1ccccc1)/OCC1CCC1,0.0
C(=C\Oc1ccccc1)/OCC1CCC1,0.0

C9H19NOSi (±0.2 kcal/mol):

isomer,enthalpy above the lowest of these (kcal/mol)
CC(C)[C@@H]1NC(=O)[C@H]1[Si](C)(C)C,0.0
CC(C)[C@@H]1NC(=O)[C@@H]1[Si](C)(C)C,2.8

C8H11NO (±0.2 kcal/mol):

isomer,enthalpy above the lowest of these (kcal/mol)
C#CC/C(CC(C)=O)=N/C,0.0
C#CC/C(CC(C)=O)=N\C,0.1

C14H24ClN3O4S (±1 kcal/mol):

isomer,enthalpy above the lowest of these (kcal/mol)
CS(=O)(=O)[C@@H]1CCN[C@](/N=C/[C@H]2CCC[C@@H](Cl)N2)(C(=O)O)CC1,0.0
CCN(c1cc(O)n(C)n1)[C@@H](Cl)S(=O)(=O)[C@@H]1CCO[C@@H](C)CC1,36.0

C6H12O2 (±0.18 kcal/mol):

isomer,enthalpy above the lowest of these (kcal/mol)
C[C@@H](O)[C@H](O)C1CC1,0.0
C[C@@H](O)[C@@H](O)C1CC1,0.1

C11H19N3O5S (±0.3 kcal/mol):

isomer,enthalpy above the lowest of these (kcal/mol)
O=S(=O)(N[C@@H]1C[C@@H]2COCN[C@@]23CCO[C@H]3O1)[C@H]1CN1,0.0
O=S(=O)(N[C@@H]1C[C@@H]2COCN[C@@]23CCO[C@@H]3O1)[C@@H]1CN1,5.7
O=S(=O)(N[C@@H]1C[C@H]2COCN[C@@]23CCO[C@@H]3O1)[C@H]1CN1,32.0

C15H23N5O2 (±0.9 kcal/mol):

isomer,enthalpy above the lowest of these (kcal/mol)
CC(=O)N[C@@H]1[C@@H](C)O[C@@H](C)[C@@H]2C[C@]12N(C)c1ncc(N)cn1,0.0
O=C(N[C@@H]1CC[C@@H]2CC[C@H]3CCO[C@H]3[C@H]2CC1)c1nn[nH]n1,11.0
NCc1ccc(CN[C@@]23NC[C@@H](C=O)C[C@@H]2OC[C@H]3N)nc1,13.4
COC(=O)[C@@H]1CC[C@@]2(NCc3cnncn3)NCCC[C@@H]2C1,14.3
CN(C)[C@@]1(NC(=O)c2ccnnc2)CCO[C@@H]2CCCN[C@@H]21,25.6
CCO[C@@H](N)c1cc(Cn2cncn2)ccc1[C@H](C)CNO,41.9